Conformers (computed, gas phase, atoms numbered as in the SMILES, hydrogens last, from a machine-learned potential, ±0.004 eV):

N#Cc1cc(F)c(O)o1:

conformer: shape | energy above the lowest (eV)
1: C5-C7-O8-H11 0° | 0.000
2: C5-C7-O8-H11 180° | 0.009

N#Cc1ncccc1/C(O)=C(/O)[C@H]1CC[C@@H]2CSC[C@@H]2C1:

1: C7-C8-C9-O10 -50°; C8-C9-O10-H25 177°; C9-C11-O12-H26 -153°; C9-C11-C13-C14 130°; C11 on C13 equatorial; C17 on C16 equatorial; C19 on C20 axial | 0.000
2: C7-C8-C9-O10 -86°; C8-C9-O10-H25 -178°; C9-C11-O12-H26 -147°; C9-C11-C13-C14 -105°; C11 on C13 equatorial; C17 on C16 equatorial; C19 on C20 axial | 0.190